## Computed isomers (isolated molecules, 298.15 K)

### C9H13NO (±0.2 kcal/mol)

| isomer | enthalpy above the lowest of these (kcal/mol) |
| --- | --- |
| C=CC/C=C/N[C@@H](C=C)C=O | 0.0 |
| C=CC/C=C\N[C@@H](C=C)C=O | 0.8 |

### C12H18F3NO4 (±0.9 kcal/mol)

| isomer | enthalpy above the lowest of these (kcal/mol) |
| --- | --- |
| COC(=O)N1C[C@@H](O)[C@]2(OC)CC[C@@H](C(F)(F)F)C[C@H]12 | 0.0 |
| CCO[C@@H]1C[C@H]1NC(=O)C1(OC(F)(F)F)CCOCC1 | 37.1 |
| O/N=C/[C@@H]1CC[C@H]1OC[C@H]1CC[C@@H](OC(F)(F)F)CO1 | 76.9 |